Heats of reaction, calculated (gas phase, 298.15 K, ±3 kJ/mol)

{"reaction": "CC(C)(CC=NO)C(F)(F)F + O → CC(C)(CC=O)C(F)(F)F + NO", "reaction_enthalpy_kj_per_mol": 54.3, "delta_g_kj_per_mol": 47.9, "log10_k": -8.4}
{"reaction": "CC(C)(CC(O)O)C(F)(F)F → CC(C)(CC=O)C(F)(F)F + O", "reaction_enthalpy_kj_per_mol": 27.0, "delta_g_kj_per_mol": -21.3, "log10_k": 3.7}
{"reaction": "COC(O)CC(C)(C)C(F)(F)F → CC(C)(CC=O)C(F)(F)F + CO", "reaction_enthalpy_kj_per_mol": 41.9, "delta_g_kj_per_mol": -11.7, "log10_k": 2.1}
{"reaction": "CC(CCl)(CC=O)C(F)(F)F + Cl → CC(C)(CC=O)C(F)(F)F + ClCl", "reaction_enthalpy_kj_per_mol": 107.8, "delta_g_kj_per_mol": 104.8, "log10_k": -18.4}
{"reaction": "CC(C)(CCO)C(F)(F)F → CC(C)(CC=O)C(F)(F)F + [H][H]", "reaction_enthalpy_kj_per_mol": 67.0, "delta_g_kj_per_mol": 30.4, "log10_k": -5.3}
{"reaction": "CC(C)(CC(=O)O)C(F)(F)F + O → CC(C)(CC=O)C(F)(F)F + OO", "reaction_enthalpy_kj_per_mol": 370.9, "delta_g_kj_per_mol": 365.4, "log10_k": -64.0}
{"reaction": "CC(C)(C)C(F)(F)F + CC=O → CC(C)(CC=O)C(F)(F)F + C", "reaction_enthalpy_kj_per_mol": -1.3, "delta_g_kj_per_mol": 6.4, "log10_k": -1.1}
{"reaction": "C=O + CCC(C)(C)C(F)(F)F → CC(C)(CC=O)C(F)(F)F + C", "reaction_enthalpy_kj_per_mol": -42.8, "delta_g_kj_per_mol": -36.2, "log10_k": 6.3}
{"reaction": "CC(C)CC=O + CC1CC1 → CC(C)(CC=O)C1CC1 + C", "reaction_enthalpy_kj_per_mol": -14.3, "delta_g_kj_per_mol": -4.1, "log10_k": 0.7}
{"reaction": "CC(C)(C)C1CC1 + CC=O → CC(C)(CC=O)C1CC1 + C", "reaction_enthalpy_kj_per_mol": -6.2, "delta_g_kj_per_mol": 3.1, "log10_k": -0.5}
{"reaction": "COC(O)CC(C)(C)C1CC1 → CC(C)(CC=O)C1CC1 + CO", "reaction_enthalpy_kj_per_mol": 45.8, "delta_g_kj_per_mol": -9.8, "log10_k": 1.7}
{"reaction": "CN=CCC(C)(C)C1CC1 + O → CC(C)(CC=O)C1CC1 + CN", "reaction_enthalpy_kj_per_mol": 22.6, "delta_g_kj_per_mol": 16.6, "log10_k": -2.9}
{"reaction": "CC(C)(CC(O)O)C1CC1 → CC(C)(CC=O)C1CC1 + O", "reaction_enthalpy_kj_per_mol": 26.2, "delta_g_kj_per_mol": -23.0, "log10_k": 4.0}
{"reaction": "CC(C)C(C)(C)CC=O → CC(C)(CC=O)C1CC1 + [H][H]", "reaction_enthalpy_kj_per_mol": 148.7, "delta_g_kj_per_mol": 115.1, "log10_k": -20.2}
{"reaction": "CC(C)(CC=O)C1CC1Cl + Cl → CC(C)(CC=O)C1CC1 + ClCl", "reaction_enthalpy_kj_per_mol": 118.5, "delta_g_kj_per_mol": 114.9, "log10_k": -20.1}
{"reaction": "CC(C)(CC=NO)C1CC1 + O → CC(C)(CC=O)C1CC1 + NO", "reaction_enthalpy_kj_per_mol": 58.0, "delta_g_kj_per_mol": 51.8, "log10_k": -9.1}
{"reaction": "CC(C)(Cc1ccccc1)C(Cl)C=O + Cl → CC(C)(CC=O)Cc1ccccc1 + ClCl", "reaction_enthalpy_kj_per_mol": 118.6, "delta_g_kj_per_mol": 116.3, "log10_k": -20.4}
{"reaction": "CC(C)(CC(=O)O)Cc1ccccc1 + O → CC(C)(CC=O)Cc1ccccc1 + OO", "reaction_enthalpy_kj_per_mol": 372.5, "delta_g_kj_per_mol": 366.3, "log10_k": -64.2}
{"reaction": "CC(C)(CC=NO)Cc1ccccc1 + O → CC(C)(CC=O)Cc1ccccc1 + NO", "reaction_enthalpy_kj_per_mol": 55.6, "delta_g_kj_per_mol": 50.1, "log10_k": -8.8}
{"reaction": "CC(C)(Cc1ccccc1)CC(O)O → CC(C)(CC=O)Cc1ccccc1 + O", "reaction_enthalpy_kj_per_mol": 20.1, "delta_g_kj_per_mol": -27.0, "log10_k": 4.7}
{"reaction": "CN=CCC(C)(C)Cc1ccccc1 + O → CC(C)(CC=O)Cc1ccccc1 + CN", "reaction_enthalpy_kj_per_mol": 21.8, "delta_g_kj_per_mol": 16.4, "log10_k": -2.9}
{"reaction": "CC(C)(CC=O)Cc1ccccc1Cl + Cl → CC(C)(CC=O)Cc1ccccc1 + ClCl", "reaction_enthalpy_kj_per_mol": 119.6, "delta_g_kj_per_mol": 115.2, "log10_k": -20.2}
{"reaction": "CC(C)(CC=O)Cc1ccccc1[N+](=O)[O-] + O → CC(C)(CC=O)Cc1ccccc1 + O[N+](=O)[O-]", "reaction_enthalpy_kj_per_mol": 116.6, "delta_g_kj_per_mol": 109.4, "log10_k": -19.2}
{"reaction": "CC(C)(Cc1ccccc1)CC(O)C#N → CC(C)(CC=O)Cc1ccccc1 + C#N", "reaction_enthalpy_kj_per_mol": 50.1, "delta_g_kj_per_mol": 2.6, "log10_k": -0.5}
{"reaction": "CC(C)(CCN)C(=O)O + N → CC(C)(CCN)C(N)=O + O", "reaction_enthalpy_kj_per_mol": 0.5, "delta_g_kj_per_mol": 1.4, "log10_k": -0.2}
{"reaction": "CC(C)(CC(N)Cl)C(N)=O + Cl → CC(C)(CCN)C(N)=O + ClCl", "reaction_enthalpy_kj_per_mol": 156.3, "delta_g_kj_per_mol": 155.2, "log10_k": -27.2}
{"reaction": "CC(CCl)(CCN)C(N)=O + Cl → CC(C)(CCN)C(N)=O + ClCl", "reaction_enthalpy_kj_per_mol": 120.8, "delta_g_kj_per_mol": 117.8, "log10_k": -20.6}
{"reaction": "CC(C)C(N)=O + CCCN → CC(C)(CCN)C(N)=O + C", "reaction_enthalpy_kj_per_mol": -19.0, "delta_g_kj_per_mol": 0.0, "log10_k": 0.0}
{"reaction": "CC(C)(C)C(N)=O + CCN → CC(C)(CCN)C(N)=O + C", "reaction_enthalpy_kj_per_mol": -14.2, "delta_g_kj_per_mol": 4.1, "log10_k": -0.7}
{"reaction": "CC(C)(CCN)Cc1cccc([N+](=O)[O-])c1 + O → CC(C)(CCN)Cc1ccccc1 + O[N+](=O)[O-]", "reaction_enthalpy_kj_per_mol": 128.2, "delta_g_kj_per_mol": 123.3, "log10_k": -21.6}
{"reaction": "CC(C)(CCN)Cc1ccc(Cl)cc1 + Cl → CC(C)(CCN)Cc1ccccc1 + ClCl", "reaction_enthalpy_kj_per_mol": 123.7, "delta_g_kj_per_mol": 121.1, "log10_k": -21.2}
{"reaction": "CC(CCl)(CCN)Cc1ccccc1 + Cl → CC(C)(CCN)Cc1ccccc1 + ClCl", "reaction_enthalpy_kj_per_mol": 125.8, "delta_g_kj_per_mol": 121.4, "log10_k": -21.3}
{"reaction": "CC(C)(C)Cc1ccccc1 + CCN → CC(C)(CCN)Cc1ccccc1 + C", "reaction_enthalpy_kj_per_mol": -5.3, "delta_g_kj_per_mol": 4.9, "log10_k": -0.9}
{"reaction": "CC(C)(CCN)Cc1cccc(Cl)c1 + Cl → CC(C)(CCN)Cc1ccccc1 + ClCl", "reaction_enthalpy_kj_per_mol": 124.6, "delta_g_kj_per_mol": 121.5, "log10_k": -21.3}
{"reaction": "CC(C)(CCN)Cc1ccc([N+](=O)[O-])cc1 + O → CC(C)(CCN)Cc1ccccc1 + O[N+](=O)[O-]", "reaction_enthalpy_kj_per_mol": 130.2, "delta_g_kj_per_mol": 123.5, "log10_k": -21.6}
{"reaction": "CC(C)(Cc1ccccc1)C(Cl)CN + Cl → CC(C)(CCN)Cc1ccccc1 + ClCl", "reaction_enthalpy_kj_per_mol": 135.0, "delta_g_kj_per_mol": 130.6, "log10_k": -22.9}
{"reaction": "CC(C)(CCN)S(=O)(=O)CCl + Cl → CC(C)(CCN)S(C)(=O)=O + ClCl", "reaction_enthalpy_kj_per_mol": 85.4, "delta_g_kj_per_mol": 86.3, "log10_k": -15.1}
{"reaction": "CCC(C)(C)S(C)(=O)=O + CN → CC(C)(CCN)S(C)(=O)=O + C", "reaction_enthalpy_kj_per_mol": -22.8, "delta_g_kj_per_mol": -9.4, "log10_k": 1.7}
{"reaction": "CC(C)(CC(N)Cl)S(C)(=O)=O + Cl → CC(C)(CCN)S(C)(=O)=O + ClCl", "reaction_enthalpy_kj_per_mol": 140.7, "delta_g_kj_per_mol": 140.6, "log10_k": -24.6}
{"reaction": "C=CC(C)(C)C(=O)O + O → CC(C)(CCO)C(=O)O", "reaction_enthalpy_kj_per_mol": -43.2, "delta_g_kj_per_mol": 6.5, "log10_k": -1.1}
{"reaction": "CC(C)(CC(O)Cl)C(=O)O + Cl → CC(C)(CCO)C(=O)O + ClCl", "reaction_enthalpy_kj_per_mol": 135.1, "delta_g_kj_per_mol": 134.5, "log10_k": -23.6}
{"reaction": "CC(C)(CC=O)C(=O)O + [H][H] → CC(C)(CCO)C(=O)O", "reaction_enthalpy_kj_per_mol": -72.8, "delta_g_kj_per_mol": -34.5, "log10_k": 6.0}
{"reaction": "COC(=O)C(C)(C)CCO + O → CC(C)(CCO)C(=O)O + CO", "reaction_enthalpy_kj_per_mol": 21.5, "delta_g_kj_per_mol": 16.1, "log10_k": -2.8}
{"reaction": "CC(C)(C(=O)O)C(Cl)CO + Cl → CC(C)(CCO)C(=O)O + ClCl", "reaction_enthalpy_kj_per_mol": 123.9, "delta_g_kj_per_mol": 120.7, "log10_k": -21.1}
{"reaction": "CC(C)C(=O)O + CCCO → CC(C)(CCO)C(=O)O + C", "reaction_enthalpy_kj_per_mol": -22.2, "delta_g_kj_per_mol": -6.8, "log10_k": 1.2}
{"reaction": "CNC(=O)C(C)(C)CCO + O → CC(C)(CCO)C(=O)O + CN", "reaction_enthalpy_kj_per_mol": 30.3, "delta_g_kj_per_mol": 26.6, "log10_k": -4.7}
{"reaction": "CC(C)CCO + O=C=O → CC(C)(CCO)C(=O)O", "reaction_enthalpy_kj_per_mol": 17.4, "delta_g_kj_per_mol": 67.6, "log10_k": -11.8}
{"reaction": "CC(C)(C)CCO + FC(F)F → CC(C)(CCO)C(F)(F)F + C", "reaction_enthalpy_kj_per_mol": -38.1, "delta_g_kj_per_mol": -27.5, "log10_k": 4.8}
{"reaction": "CC(CCl)(CCO)C(F)(F)F + Cl → CC(C)(CCO)C(F)(F)F + ClCl", "reaction_enthalpy_kj_per_mol": 112.1, "delta_g_kj_per_mol": 108.1, "log10_k": -18.9}
{"reaction": "C=CC(C)(C)C(F)(F)F + O → CC(C)(CCO)C(F)(F)F", "reaction_enthalpy_kj_per_mol": -32.7, "delta_g_kj_per_mol": 14.5, "log10_k": -2.5}
{"reaction": "CC(C)(CC(O)Cl)C(F)(F)F + Cl → CC(C)(CCO)C(F)(F)F + ClCl", "reaction_enthalpy_kj_per_mol": 142.6, "delta_g_kj_per_mol": 139.4, "log10_k": -24.4}
{"reaction": "CC(C)(C)C(F)(F)F + CCO → CC(C)(CCO)C(F)(F)F + C", "reaction_enthalpy_kj_per_mol": 0.1, "delta_g_kj_per_mol": 7.9, "log10_k": -1.4}
{"reaction": "CC(C)(CC=O)C(F)(F)F + [H][H] → CC(C)(CCO)C(F)(F)F", "reaction_enthalpy_kj_per_mol": -67.0, "delta_g_kj_per_mol": -30.4, "log10_k": 5.3}
{"reaction": "CC(C)(C(N)=O)C(Cl)CO + Cl → CC(C)(CCO)C(N)=O + ClCl", "reaction_enthalpy_kj_per_mol": 122.0, "delta_g_kj_per_mol": 117.9, "log10_k": -20.7}
{"reaction": "CCC(C)(C)C(N)=O + CO → CC(C)(CCO)C(N)=O + C", "reaction_enthalpy_kj_per_mol": -31.3, "delta_g_kj_per_mol": -18.0, "log10_k": 3.2}
{"reaction": "CC(C)C(N)=O + CCCO → CC(C)(CCO)C(N)=O + C", "reaction_enthalpy_kj_per_mol": -25.3, "delta_g_kj_per_mol": -7.7, "log10_k": 1.4}
{"reaction": "C=CC(C)(C)C(N)=O + O → CC(C)(CCO)C(N)=O", "reaction_enthalpy_kj_per_mol": -40.4, "delta_g_kj_per_mol": 10.0, "log10_k": -1.7}
{"reaction": "CC(C)(CC=O)C(N)=O + [H][H] → CC(C)(CCO)C(N)=O", "reaction_enthalpy_kj_per_mol": -72.5, "delta_g_kj_per_mol": -34.5, "log10_k": 6.1}
{"reaction": "CC(C)(CC(O)Cl)C(N)=O + Cl → CC(C)(CCO)C(N)=O + ClCl", "reaction_enthalpy_kj_per_mol": 145.7, "delta_g_kj_per_mol": 143.5, "log10_k": -25.1}
{"reaction": "CC(C)(CCO)C(=O)O + N → CC(C)(CCO)C(N)=O + O", "reaction_enthalpy_kj_per_mol": -5.2, "delta_g_kj_per_mol": -5.5, "log10_k": 1.0}
{"reaction": "CC(C)C(C)(C)CCO → CC(C)(CCO)C1CC1 + [H][H]", "reaction_enthalpy_kj_per_mol": 145.5, "delta_g_kj_per_mol": 114.4, "log10_k": -20.0}
{"reaction": "CC(C)CCO + CC1CC1 → CC(C)(CCO)C1CC1 + C", "reaction_enthalpy_kj_per_mol": -17.8, "delta_g_kj_per_mol": -3.7, "log10_k": 0.7}
{"reaction": "CC + CC(CCO)C1CC1 → CC(C)(CCO)C1CC1 + C", "reaction_enthalpy_kj_per_mol": -13.5, "delta_g_kj_per_mol": -5.7, "log10_k": 1.0}
{"reaction": "CC(C)(CC=O)C1CC1 + [H][H] → CC(C)(CCO)C1CC1", "reaction_enthalpy_kj_per_mol": -69.8, "delta_g_kj_per_mol": -30.4, "log10_k": 5.3}
{"reaction": "C=CC(C)(C)C1CC1 + O → CC(C)(CCO)C1CC1", "reaction_enthalpy_kj_per_mol": -33.2, "delta_g_kj_per_mol": 15.8, "log10_k": -2.8}
{"reaction": "CC(C)(CCO)C1CC1Cl + Cl → CC(C)(CCO)C1CC1 + ClCl", "reaction_enthalpy_kj_per_mol": 117.6, "delta_g_kj_per_mol": 116.8, "log10_k": -20.5}
{"reaction": "CCCC(C)(C)CCO → CC(C)(CCO)C1CC1 + [H][H]", "reaction_enthalpy_kj_per_mol": 147.9, "delta_g_kj_per_mol": 119.3, "log10_k": -20.9}
{"reaction": "CC(C)(CCO)C1(Cl)CC1 + Cl → CC(C)(CCO)C1CC1 + ClCl", "reaction_enthalpy_kj_per_mol": 124.7, "delta_g_kj_per_mol": 121.7, "log10_k": -21.3}
{"reaction": "CC(C)(CCO)S(=O)(=O)CCl + Cl → CC(C)(CCO)S(C)(=O)=O + ClCl", "reaction_enthalpy_kj_per_mol": 85.0, "delta_g_kj_per_mol": 83.4, "log10_k": -14.6}
{"reaction": "CC(C)S(C)(=O)=O + CCCO → CC(C)(CCO)S(C)(=O)=O + C", "reaction_enthalpy_kj_per_mol": -28.3, "delta_g_kj_per_mol": -10.9, "log10_k": 1.9}
{"reaction": "C=CC(C)(C)S(C)(=O)=O + O → CC(C)(CCO)S(C)(=O)=O", "reaction_enthalpy_kj_per_mol": -41.5, "delta_g_kj_per_mol": 9.8, "log10_k": -1.7}
{"reaction": "CC(C)(CC=O)S(C)(=O)=O + [H][H] → CC(C)(CCO)S(C)(=O)=O", "reaction_enthalpy_kj_per_mol": -80.1, "delta_g_kj_per_mol": -39.6, "log10_k": 6.9}
{"reaction": "CC(C)(C(Cl)CO)S(C)(=O)=O + Cl → CC(C)(CCO)S(C)(=O)=O + ClCl", "reaction_enthalpy_kj_per_mol": 115.8, "delta_g_kj_per_mol": 112.7, "log10_k": -19.7}
{"reaction": "CC + CC(CCO)S(C)(=O)=O → CC(C)(CCO)S(C)(=O)=O + C", "reaction_enthalpy_kj_per_mol": -21.1, "delta_g_kj_per_mol": -14.3, "log10_k": 2.5}
{"reaction": "CCC(C)(C)[N+](=O)[O-] + CO → CC(C)(CCO)[N+](=O)[O-] + C", "reaction_enthalpy_kj_per_mol": -22.7, "delta_g_kj_per_mol": -11.3, "log10_k": 2.0}
{"reaction": "CC(C)(CC=O)[N+](=O)[O-] + [H][H] → CC(C)(CCO)[N+](=O)[O-]", "reaction_enthalpy_kj_per_mol": -75.6, "delta_g_kj_per_mol": -37.5, "log10_k": 6.6}
{"reaction": "CC(C)[N+](=O)[O-] + CCCO → CC(C)(CCO)[N+](=O)[O-] + C", "reaction_enthalpy_kj_per_mol": -23.8, "delta_g_kj_per_mol": -9.0, "log10_k": 1.6}
{"reaction": "C=CC(C)(C)[N+](=O)[O-] + O → CC(C)(CCO)[N+](=O)[O-]", "reaction_enthalpy_kj_per_mol": -43.6, "delta_g_kj_per_mol": 5.4, "log10_k": -0.9}
{"reaction": "CC(CCl)(CCO)[N+](=O)[O-] + Cl → CC(C)(CCO)[N+](=O)[O-] + ClCl", "reaction_enthalpy_kj_per_mol": 109.0, "delta_g_kj_per_mol": 107.7, "log10_k": -18.9}
{"reaction": "CC(C)(CC(O)Cl)[N+](=O)[O-] + Cl → CC(C)(CCO)[N+](=O)[O-] + ClCl", "reaction_enthalpy_kj_per_mol": 141.1, "delta_g_kj_per_mol": 138.5, "log10_k": -24.3}
{"reaction": "CC(C)(N)CCO + 2 O → CC(C)(CCO)[N+](=O)[O-] + 3 [H][H]", "reaction_enthalpy_kj_per_mol": 439.4, "delta_g_kj_per_mol": 425.3, "log10_k": -74.5}